**Enthalpies of homolysis (computed, isolated molecules, 298.15 K, ±0.4 kcal/mol)**

COC(=O)C=CS:

bond	radicals formed	enthalpy of homolysis (kcal/mol)
C-O	methyl radical ([CH3]) + [O]C(=O)C=CS	89.1
C-O	methoxy radical (C[O]) + O=[C]C=CS	101.2
C-C	CO[C]=O + [CH]=CS	108.7
C-S	[CH]=CC(=O)OC + sulfanyl radical ([SH])	91.0
C-H	[CH2]OC(=O)C=CS + hydrogen atom ([H])	99.1
C-H	COC(=O)[C]=CS + hydrogen atom ([H])	112.3
C-H	COC(=O)C=[C]S + hydrogen atom ([H])	107.7
S-H	COC(=O)C=C[S] + hydrogen atom ([H])	85.0

COC(=O)C=CS(C)=O:

bond	radicals formed	enthalpy of homolysis (kcal/mol)
C-O	methyl radical ([CH3]) + CS(=O)C=CC([O])=O	88.8
C-O	methoxy radical (C[O]) + CS(=O)C=C[C]=O	97.6
C-C	CO[C]=O + [CH]=CS(C)=O	104.4
C-S	[CH]=CC(=O)OC + C[S]=O	65.2
C-S	COC(=O)C=C[S]=O + methyl radical ([CH3])	50.8
C-H	[CH2]OC(=O)C=CS(C)=O + hydrogen atom ([H])	99.2
C-H	COC(=O)[C]=CS(C)=O + hydrogen atom ([H])	111.5
C-H	COC(=O)C=[C]S(C)=O + hydrogen atom ([H])	111.3
C-H	[CH2]S(=O)C=CC(=O)OC + hydrogen atom ([H])	102.3

COC(=O)C=CSC:

bond	radicals formed	enthalpy of homolysis (kcal/mol)
C-O	methyl radical ([CH3]) + CSC=CC([O])=O	87.6
C-O	methoxy radical (C[O]) + CSC=C[C]=O	99.4
C-C	CO[C]=O + [CH]=CSC	107.6
C-S	[CH]=CC(=O)OC + C[S]	88.0
C-S	COC(=O)C=C[S] + methyl radical ([CH3])	70.3
C-H	[CH2]OC(=O)C=CSC + hydrogen atom ([H])	98.8
C-H	COC(=O)[C]=CSC + hydrogen atom ([H])	113.0
C-H	COC(=O)C=[C]SC + hydrogen atom ([H])	105.9
C-H	[CH2]SC=CC(=O)OC + hydrogen atom ([H])	94.4

COC=CBr:

bond	radicals formed	enthalpy of homolysis (kcal/mol)
C-O	methyl radical ([CH3]) + [O]C=CBr	59.3
C-O	methoxy radical (C[O]) + [CH]=CBr	97.9
C-Br	[CH]=COC + bromine atom ([Br])	79.4
C-H	[CH2]OC=CBr + hydrogen atom ([H])	98.1
C-H	CO[C]=CBr + hydrogen atom ([H])	107.4
C-H	COC=[C]Br + hydrogen atom ([H])	109.9

COC=CC(=O)O:

bond	radicals formed	enthalpy of homolysis (kcal/mol)
C-O	methyl radical ([CH3]) + [O]C=CC(=O)O	67.3
C-O	methoxy radical (C[O]) + [CH]=CC(=O)O	104.9
C-C	[CH]=COC + O=[C]O	108.5
C-O	COC=C[C]=O + hydroxyl radical ([OH])	107.9
C-H	[CH2]OC=CC(=O)O + hydrogen atom ([H])	99.5
C-H	CO[C]=CC(=O)O + hydrogen atom ([H])	112.0
C-H	COC=[C]C(=O)O + hydrogen atom ([H])	114.2
O-H	COC=CC([O])=O + hydrogen atom ([H])	109.5

COC=CC(C)(C)C:

bond	radicals formed	enthalpy of homolysis (kcal/mol)
C-O	methyl radical ([CH3]) + CC(C)(C)C=C[O]	61.1
C-O	methoxy radical (C[O]) + [CH]=CC(C)(C)C	99.3
C-C	[CH]=COC + tert-butyl radical (C[C](C)C)	98.0
C-C	COC=C[C](C)C + methyl radical ([CH3])	73.8
C-H	[CH2]OC=CC(C)(C)C + hydrogen atom ([H])	98.0
C-H	CO[C]=CC(C)(C)C + hydrogen atom ([H])	108.9
C-H	COC=[C]C(C)(C)C + hydrogen atom ([H])	109.3
C-H	[CH2]C(C)(C)C=COC + hydrogen atom ([H])	102.3

COC=CC(C)C:

bond	radicals formed	enthalpy of homolysis (kcal/mol)
C-O	methyl radical ([CH3]) + CC(C)C=C[O]	60.6
C-O	methoxy radical (C[O]) + [CH]=CC(C)C	100.1
C-C	[CH]=COC + isopropyl radical (C[CH]C)	99.7
C-C	C[CH]C=COC + methyl radical ([CH3])	74.9
C-H	[CH2]OC=CC(C)C + hydrogen atom ([H])	98.1
C-H	CO[C]=CC(C)C + hydrogen atom ([H])	109.6
C-H	COC=[C]C(C)C + hydrogen atom ([H])	109.9
C-H	COC=C[C](C)C + hydrogen atom ([H])	84.1
C-H	[CH2]C(C)C=COC + hydrogen atom ([H])	101.8

COC=CC(N)=O:

bond	radicals formed	enthalpy of homolysis (kcal/mol)
C-O	methyl radical ([CH3]) + NC(=O)C=C[O]	62.9
C-O	methoxy radical (C[O]) + [CH]=CC(N)=O	102.7
C-C	[CH]=COC + N[C]=O	102.1
C-N	COC=C[C]=O + amino radical ([NH2])	96.3
C-H	[CH2]OC=CC(N)=O + hydrogen atom ([H])	99.1
C-H	CO[C]=CC(N)=O + hydrogen atom ([H])	110.1
C-H	COC=[C]C(N)=O + hydrogen atom ([H])	111.9
N-H	COC=CC([NH])=O + hydrogen atom ([H])	110.3